Enthalpies of isomers of C12H14NO4P, calculated (isolated molecules, 298.15 K, from a machine-learned potential, ±0.3 kcal/mol):

isomer	ΔH relative to the lowest isomer listed (kcal/mol)
CP(C)/C=C\C(=O)OCc1ccc([N+](=O)[O-])cc1	1.6
CP(C)/C=C/C(=O)OCc1ccc([N+](=O)[O-])cc1	0.0